# Proton affinities (computed, isolated molecules, 298.15 K, ±2 kJ/mol)

## C1CC2NCC2O1

{"ion_formed": "C1CC2[NH2+]CC2O1", "atom": "N", "proton_affinity_kj_per_mol": 936}
{"ion_formed": "C1CC2NCC2[OH+]1", "atom": "O", "proton_affinity_kj_per_mol": 824}

## N#CCCCC(Br)C1CCC1

{"ion_formed": "[NH+]#CCCCC(Br)C1CCC1", "atom": "N", "proton_affinity_kj_per_mol": 806}

## CN(C)c1nc(C(F)(F)F)cs1

{"ion_formed": "CN(C)c1[nH+]c(C(F)(F)F)cs1", "atom": "N", "proton_affinity_kj_per_mol": 921}
{"ion_formed": "C[NH+](C)c1nc(C(F)(F)F)cs1", "atom": "N", "proton_affinity_kj_per_mol": 860}